## Reaction thermochemistry (computed, gas phase, 298.15 K, ±3 kJ/mol)

reaction	type	reaction enthalpy (kJ/mol)
C=C(C)[SiH2]CCl + water, O = CC(CO)[SiH2]CCl	addition of water to the C=C bond	-31.7
NC=CC=CCCO + 1,3-butadiene, C=CC=C = NC1CC=CCC1C=CCCO	Diels-Alder reaction with 1,3-butadiene	-132.5
C#CCC(C)(C)CO + chlorine, ClCl = C#CCC(C)(C)C(O)Cl + hydrogen chloride, Cl	chlorination of a saturated carbon	-141.1
[C-]#[N+]CS(C)=O + chlorine, ClCl = [C-]#[N+]CS(=O)CCl + hydrogen chloride, Cl	chlorination of a saturated carbon	-101.3
CSc1nc([N+](=O)[O-])cs1 + hydrogen peroxide, OO = CS(=O)c1nc([N+](=O)[O-])cs1 + water, O	oxidation of the sulfur atom with hydrogen peroxide	-194.3
O=[N+]([O-])c1ccnc(CCl)n1 + chlorine, ClCl = O=[N+]([O-])c1ccnc(C(Cl)Cl)n1 + hydrogen chloride, Cl	chlorination of a saturated carbon	-100.5
Cc1cnc([N+](=O)[O-])nc1 + chlorine, ClCl = O=[N+]([O-])c1ncc(CCl)cn1 + hydrogen chloride, Cl	chlorination of a saturated carbon	-103.3
C=CC=[N+](C)[O-] + water, O = C[N+]([O-])=CCCO	addition of water to the C=C bond	-31.0